Geometry, calculated (isolated molecules, Å, at the energy minimum)

46
C16H25N3O2
C -0.475 0.831 -3.102
C -0.006 1.307 1.295
H 2.479 2.871 -0.567
H 1.810 0.517 -1.311
H -0.841 1.962 1.039
C -0.795 -1.102 1.411
H -4.014 -0.570 0.253
H 0.283 2.678 -3.937
H 2.127 1.324 1.263
N -0.204 1.115 -1.691
C -2.297 -0.868 1.524
H -2.746 0.375 -1.662
H 4.221 -3.347 3.836
H -0.337 -1.053 2.402
H -0.072 1.116 2.369
H -0.638 -0.918 -1.306
H 0.323 0.224 -3.554
C 3.356 -3.086 3.254
H -1.489 2.798 -2.300
H -2.740 -1.671 2.116
H 0.919 -0.388 0.405
C 1.315 2.012 1.011
C 1.582 -2.810 2.013
C -0.102 -0.028 0.546
H 0.779 3.305 -0.624
C -2.948 -0.778 0.152
H 0.540 -4.075 0.628
H -2.459 0.065 2.072
C -0.778 0.064 -0.828
C -0.662 2.129 -3.869
C 2.506 -3.791 2.476
O -1.652 2.921 -3.245
H -2.426 1.282 -0.205
N 1.883 -1.616 2.480
H -1.399 0.261 -3.173
C 1.217 1.423 -1.500
C -2.280 0.308 -0.679
O 3.009 -1.790 3.270
H -0.997 1.918 -4.884
C 1.469 2.480 -0.429
H -2.851 -1.741 -0.353
H 2.516 -4.843 2.261
H 1.421 2.875 1.673
N -0.580 -2.417 0.815
C 0.454 -3.100 1.103
H 1.577 1.828 -2.445

Structure: OCCN1CCCC[C@H]2[C@H](/N=C\c3ccon3)CCC[C@H]21

46
C16H25N3O2
H 0.144 -0.543 -2.911
H 0.859 2.882 -1.386
C 4.153 0.784 3.149
O 5.728 -0.736 3.508
H -0.685 -0.591 3.500
H -0.381 1.701 -3.416
C 5.418 0.572 3.570
H -0.972 -1.901 -4.703
H 0.790 -0.508 -0.487
N 1.490 -0.094 2.070
H -1.240 -1.768 -0.328
H 2.279 -2.021 2.134
H -3.078 -1.503 -2.962
H -2.613 1.021 -2.968
C 0.230 -0.605 1.558
C -2.219 -0.795 1.982
C 3.702 -0.523 2.817
H 3.606 1.705 3.077
H -0.963 0.869 2.564
N -1.671 -0.394 -1.772
C 0.416 1.886 -1.422
C 0.084 1.438 0.002
C -1.345 -0.678 -0.374
C 2.403 -0.947 2.301
C -0.806 -1.064 -2.732
C -0.905 -0.220 2.498
H -3.412 -0.782 0.171
H 0.265 -1.704 1.502
H -0.832 1.923 0.349
H 1.201 1.227 -1.801
H -2.519 1.423 -1.280
H -3.040 -0.509 2.640
H -1.655 -0.281 -4.560
C -0.756 1.917 -2.414
H -2.670 0.754 0.582
H 6.198 1.217 3.933
C -0.014 -0.087 0.128
H -0.572 -2.051 -2.328
H -2.165 -1.887 2.001
C -2.502 -0.324 0.559
O -2.807 -1.836 -3.828
H -1.165 2.929 -2.465
N 4.630 -1.428 3.027
H 0.879 1.775 0.667
C -1.544 -1.244 -4.049
C -1.946 1.002 -2.102

Structure: OCCN1CCCC[C@H]2[C@@H](/N=C/c3ccon3)CCC[C@H]21

35
C8H17BN6O3
H 3.652 0.435 -2.508
C 2.045 1.479 -1.486
H 1.671 2.208 0.835
O 1.647 2.508 -0.941
O 1.750 1.771 1.697
H 4.080 1.234 -0.983
C 3.483 1.314 -1.891
N 1.235 0.432 -1.738
H -2.692 1.087 -0.592
H -1.055 -4.759 -0.844
N -0.457 -0.489 -0.261
H -3.164 -0.594 -0.281
H -0.737 0.134 -2.251
H -1.528 1.659 2.129
C -0.158 0.420 -1.372
N 0.055 -3.457 -1.933
B 0.604 1.193 2.135
C -0.796 1.315 1.393
H 3.800 2.206 -2.423
H 1.597 -0.408 -2.156
N -1.133 -2.828 -0.152
H -3.447 0.652 0.940
C -1.558 -0.992 1.925
H -0.747 2.105 0.642
N 0.244 -2.171 -1.783
H 1.546 0.546 3.684
C -0.482 -1.794 -0.684
H -2.210 -1.809 1.639
O 0.656 0.517 3.324
C -1.387 0.023 0.793
C -2.754 0.311 0.170
H -1.996 -0.472 2.775
H -0.601 -1.396 2.246
H -0.415 1.430 -1.086
N -0.746 -3.810 -0.963

Structure: CC(=O)NCN(c1nn[nH]n1)C(C)(C)CB(O)O